Calculated enthalpies of isomers (gas phase, 298.15 K)

C9H10O2 (±0.5 kcal/mol)

| isomer | ΔH relative to the lowest isomer listed (kcal/mol) |
| --- | --- |
| CC#CCOC(=O)CC#CC | 66.6 |
| OC[C@H]1Cc2ccccc2O1 | 0.0 |
| OCO/C=C\c1ccccc1 | 14.1 |
| COc1ccc(C(C)=O)cc1 | 1.3 |

C9H14O2 (±0.2 kcal/mol)

| isomer | ΔH relative to the lowest isomer listed (kcal/mol) |
| --- | --- |
| C=CC(C=C)O/C=C/COC | 0.0 |
| C=CC(C=C)O/C=C\COC | 0.5 |

C10H10FNO2 (±0.2 kcal/mol)

| isomer | ΔH relative to the lowest isomer listed (kcal/mol) |
| --- | --- |
| O/N=C(/C[C@H]1CO1)c1ccc(F)cc1 | 2.9 |
| O/N=C(\C[C@H]1CO1)c1ccc(F)cc1 | 0.0 |